Distorted molecules, computed positions (Å), relaxed positions (Å), forces (eV/Å, ±0.009) and work on the way back, half of force times distance (eV). Atoms in the order of the SMILES, hydrogens last

## CC(=O)Oc1ccc(F)[nH]1

16
positions, relaxed positions, forces, work
C 3.00 -0.67 0.04 3.06 -0.54 0.03 2.23 1.61 1.28 0.17
C 1.58 -0.67 0.43 1.60 -0.65 0.36 1.09 3.48 -4.05 0.19
O 1.01 -1.33 1.19 1.12 -1.41 1.16 -1.42 -2.81 3.13 -0.01
O 0.92 0.32 -0.34 0.89 0.24 -0.37 0.73 -0.96 0.63 0.02
C -0.43 0.43 -0.26 -0.47 0.35 -0.26 -3.61 0.35 0.58 0.06
C -1.30 1.32 -1.02 -1.26 1.21 -0.97 0.18 -7.20 7.60 0.59
C -2.61 1.03 -0.43 -2.60 0.99 -0.53 1.76 5.02 -5.83 0.20
C -2.53 0.03 0.30 -2.53 0.01 0.40 0.38 -7.61 8.43 0.50
F -3.51 -0.54 1.07 -3.48 -0.58 1.12 0.16 0.57 -1.02 -0.03
N -1.27 -0.40 0.73 -1.25 -0.40 0.58 1.45 4.35 -5.20 0.40
H 3.44 0.38 0.22 3.41 0.47 0.24 -0.92 -1.49 -0.36 -0.06
H 3.18 -0.86 -1.02 3.21 -0.73 -1.03 -0.27 -0.25 0.15 -0.02
H 3.61 -1.32 0.71 3.61 -1.26 0.62 -0.73 0.15 -0.79 0.04
H -0.89 1.92 -1.64 -0.92 1.92 -1.70 1.88 4.27 -4.20 0.10
H -3.48 1.45 -0.76 -3.49 1.49 -0.86 -2.12 1.05 -0.56 0.06
H -0.78 -1.13 1.22 -0.89 -1.11 1.20 -0.79 -0.52 0.19 0.04

Sum of the work: 2.23 eV. Energy above the relaxed shape: 2.43 eV

## C#CC[C@@H](C)OC(=O)CNC(C)=O

26
positions, relaxed positions, forces, work
C 2.34 -4.40 1.46 2.30 -4.42 1.45 -10.62 10.50 -3.92 0.13
C 1.37 -3.50 1.15 1.48 -3.59 1.17 8.34 -7.89 2.93 0.84
C 0.39 -2.55 0.75 0.50 -2.57 0.80 5.32 4.59 1.78 0.29
C 0.86 -1.81 -0.54 0.87 -1.89 -0.52 1.03 -5.63 1.68 0.25
C 0.80 -2.79 -1.67 0.82 -2.82 -1.71 1.20 -1.81 -3.13 0.10
O -0.02 -0.88 -0.74 -0.11 -0.86 -0.78 -5.53 -3.67 -6.69 0.35
C -0.09 0.15 -0.19 0.06 0.30 -0.15 8.51 11.53 8.87 1.68
O 0.98 0.48 0.63 0.95 0.54 0.63 -4.71 -1.46 -2.73 0.03
C -0.96 1.34 -0.45 -1.02 1.29 -0.53 -2.07 -5.03 -3.33 0.32
N -0.74 2.47 0.23 -0.80 2.52 0.18 -3.14 5.03 1.42 0.18
C -1.78 3.61 0.06 -1.64 3.56 0.01 3.41 -2.56 -2.28 0.36
C -1.38 4.84 0.83 -1.31 4.80 0.80 -0.82 0.83 -5.85 0.04
O -2.57 3.53 -0.86 -2.61 3.50 -0.73 0.29 0.03 1.83 0.11
H 2.94 -5.10 1.75 3.02 -5.16 1.71 3.29 -3.73 1.55 0.21
H 0.37 -1.73 1.57 0.45 -1.82 1.58 -0.21 -1.25 -1.19 0.04
H -0.47 -3.01 0.68 -0.49 -3.03 0.69 -5.16 -2.18 -0.84 0.07
H 1.82 -1.43 -0.36 1.84 -1.42 -0.42 1.54 0.75 0.17 0.01
H 1.11 -2.34 -2.69 1.08 -2.29 -2.62 -0.37 -0.33 1.58 0.05
H 1.45 -3.73 -1.58 1.53 -3.64 -1.56 -0.69 1.74 0.42 0.05
H -0.20 -3.22 -1.87 -0.18 -3.24 -1.82 0.14 0.59 0.49 0.01
H -1.93 0.76 -0.30 -1.99 0.86 -0.30 -0.15 1.48 0.10 0.08
H -0.96 1.46 -1.57 -0.99 1.44 -1.61 -0.01 0.02 0.59 -0.01
H 0.07 2.67 0.78 -0.01 2.56 0.79 0.35 -0.57 0.20 0.02
H -1.12 5.70 0.08 -1.11 5.61 0.10 -0.55 -1.64 1.34 0.08
H -0.61 4.65 1.42 -0.46 4.68 1.46 3.76 -0.82 2.78 0.33
H -2.17 5.09 1.37 -2.19 5.08 1.39 -3.14 1.48 2.21 0.05

Sum of the work: 5.68 eV. Energy above the relaxed shape: 5.90 eV

## CC(C)C=C=CB(O)O

20
positions, relaxed positions, forces, work
C -0.60 -0.37 1.81 -0.62 -0.35 1.77 -0.81 0.81 -1.71 0.05
C 0.50 0.67 1.51 0.48 0.67 1.52 -1.01 -0.28 0.38 0.01
C -0.07 2.09 1.55 -0.06 2.09 1.57 -0.18 -0.64 -0.23 0.00
C 1.17 0.42 0.19 1.20 0.44 0.21 1.18 1.44 0.64 0.04
C 0.95 -0.54 -0.63 0.95 -0.54 -0.61 -0.32 -0.30 0.00 0.00
C 0.63 -1.46 -1.49 0.62 -1.48 -1.48 -0.75 -0.35 -0.78 0.00
B -0.49 -1.21 -2.56 -0.47 -1.19 -2.56 0.57 1.22 0.59 0.02
O -0.86 -2.14 -3.45 -0.88 -2.13 -3.46 0.09 -1.66 -0.53 -0.01
O -1.08 0.02 -2.67 -1.08 0.02 -2.66 0.24 0.22 0.58 0.00
H -1.38 -0.26 1.00 -1.39 -0.28 0.99 0.73 -0.34 0.78 0.00
H -0.21 -1.38 1.76 -0.23 -1.37 1.76 -0.02 -0.15 0.17 0.00
H -1.12 -0.16 2.73 -1.10 -0.17 2.73 0.16 -0.07 0.33 0.00
H 1.23 0.55 2.31 1.23 0.57 2.32 0.32 0.28 -0.04 0.00
H 0.71 2.81 1.40 0.72 2.83 1.39 0.40 0.45 -0.18 0.01
H -0.85 2.25 0.79 -0.83 2.23 0.80 0.35 -0.18 0.32 0.01
H -0.50 2.28 2.53 -0.51 2.30 2.54 -0.22 0.07 0.26 0.00
H 1.99 1.10 -0.08 1.99 1.13 -0.04 -0.33 -0.10 0.16 0.00
H 1.13 -2.39 -1.40 1.13 -2.44 -1.41 0.39 -0.76 -0.04 0.02
H -0.39 -2.98 -3.33 -0.42 -2.97 -3.35 -0.49 0.83 -0.14 0.01
H -0.73 0.63 -2.00 -0.74 0.64 -2.01 -0.28 -0.49 -0.54 0.00

Sum of the work: 0.17 eV. Energy above the relaxed shape: 0.18 eV

## [N-]=[N+]=C[C@@H]1CCC[C@H](C=O)C1

23
positions, relaxed positions, forces, work
N 0.24 3.49 -2.23 0.21 3.48 -2.21 -0.69 -1.09 1.14 0.03
N -0.44 2.74 -1.65 -0.51 2.74 -1.72 2.01 3.36 -3.04 0.04
C -1.26 1.94 -1.18 -1.32 1.91 -1.14 -4.01 -2.74 2.44 0.21
C -0.76 0.95 -0.06 -0.80 0.92 -0.14 -1.11 0.37 -6.07 0.26
C 0.50 1.45 0.36 0.54 1.35 0.47 1.22 -6.07 4.01 0.55
C 1.03 0.28 1.48 1.02 0.34 1.50 0.40 6.41 3.03 0.22
C 1.11 -1.01 0.93 1.14 -1.06 0.91 1.50 -4.39 -0.28 0.14
C -0.21 -1.42 0.36 -0.19 -1.49 0.31 0.69 -0.55 -2.59 0.09
C 0.00 -2.80 -0.37 -0.14 -2.86 -0.31 -17.35 11.63 0.88 0.89
O 0.80 -3.48 -0.27 0.85 -3.56 -0.34 16.56 -12.27 1.20 0.86
C -0.60 -0.38 -0.82 -0.68 -0.48 -0.74 -2.49 -2.21 3.45 0.35
H -2.37 1.92 -1.50 -2.34 1.93 -1.49 2.17 0.35 0.21 0.04
H -1.51 0.81 0.67 -1.53 0.87 0.68 -0.61 0.17 1.03 0.02
H 1.31 1.41 -0.26 1.28 1.43 -0.33 1.71 0.58 -2.42 0.06
H 0.38 2.26 0.91 0.44 2.34 0.92 0.02 4.22 2.22 0.18
H 2.05 0.77 1.92 1.99 0.66 1.90 -2.30 -1.51 -0.92 0.16
H 0.23 0.34 2.36 0.32 0.32 2.34 1.68 -0.21 -1.60 0.09
H 1.84 -1.14 0.07 1.90 -1.07 0.13 -0.46 0.55 0.91 0.03
H 1.47 -1.83 1.68 1.45 -1.78 1.66 -0.58 1.52 -1.12 0.06
H -1.04 -1.55 1.10 -0.96 -1.54 1.09 0.58 0.17 -0.64 0.03
H -1.00 -3.21 -0.67 -1.08 -3.21 -0.77 -0.43 0.55 -1.05 0.07
H 0.18 -0.44 -1.58 0.04 -0.45 -1.57 -0.52 0.34 -0.13 0.03
H -1.68 -0.77 -1.06 -1.64 -0.79 -1.15 2.01 0.82 -0.66 0.06

Sum of the work: 4.46 eV. Energy above the relaxed shape: 4.36 eV

## CC(C)=CCO

16
positions, relaxed positions, forces, work
C 1.23 -0.81 1.44 1.20 -0.93 1.39 -5.04 -8.42 -2.84 0.65
C 0.27 -0.42 0.32 0.30 -0.44 0.30 0.79 4.05 -2.02 -0.01
C -0.93 -1.37 -0.19 -0.76 -1.42 -0.11 8.10 -0.61 4.22 0.87
C 0.45 0.89 -0.20 0.46 0.78 -0.23 -0.98 -4.50 -0.09 0.24
C -0.41 1.39 -1.35 -0.36 1.43 -1.29 2.73 1.21 2.11 0.16
O -0.89 2.63 -0.86 -1.02 2.60 -0.81 -4.24 -0.96 3.99 0.39
H 2.01 -0.29 1.67 1.96 -0.19 1.65 4.25 3.94 1.15 0.08
H 1.78 -1.94 1.03 1.71 -1.85 1.08 -1.54 2.97 1.18 0.22
H 0.63 -1.15 2.31 0.63 -1.17 2.29 0.67 0.33 -0.25 0.00
H -0.45 -2.27 -0.47 -0.30 -2.33 -0.49 0.49 -0.83 -1.03 0.07
H -1.13 -1.62 0.77 -1.36 -1.71 0.76 -2.90 -0.83 2.66 0.36
H -1.52 -1.04 -0.87 -1.44 -1.04 -0.87 -4.10 2.30 -3.63 -0.16
H 1.29 1.48 0.16 1.26 1.40 0.17 -0.27 0.19 -0.09 0.00
H 0.28 1.77 -2.09 0.28 1.78 -2.10 0.10 -0.51 -1.01 0.00
H -1.10 0.65 -1.70 -1.08 0.73 -1.72 -0.59 0.05 -0.33 0.00
H -1.48 2.32 0.08 -1.49 2.35 -0.01 2.52 1.60 -4.02 0.19

Sum of the work: 3.06 eV. Energy above the relaxed shape: 3.32 eV